**Binding of pairs of molecules (calculated, gas phase, best geometry found, against the relaxed molecules far apart, ±0.4 kJ/mol)**

pair,binding energy (kJ/mol),closest contact
OCC[C@@H]1CO1 with C#C,14.1,O···H 2.25 Å
CCCC(=O)Cl with C1CCOC1,26.6,H···H 2.40 Å
CO[C@@H](C)CO with CN,33.2,H···N 1.87 Å
CC(C)(O)C#N with C1CO1,42.3,H···O 1.87 Å
C=C=CB(O)O with Cl,12.6,C···H 2.44 Å
[F-] with C=CC=O,101.0,F···H 1.74 Å